# Torsional profiles of CC(=C=O)Cc1ccncc1, calculated (gas phase, the rest relaxed at each angle, atoms numbered as in the SMILES, hydrogens last, ±0.004 eV)

{"c1_c2_c5_c6_angle_degrees": 0, "energy_ev": 0.154}
{"c1_c2_c5_c6_angle_degrees": 60, "energy_ev": 0.000}
{"c1_c2_c5_c6_angle_degrees": 120, "energy_ev": 0.119}
{"c1_c2_c5_c6_angle_degrees": 180, "energy_ev": 0.027}
{"c1_c2_c5_c6_angle_degrees": 240, "energy_ev": 0.119}
{"c1_c2_c5_c6_angle_degrees": 300, "energy_ev": 0.000}